Calculated electron affinities of radicals (gas phase, 298.15 K, ±0.02 eV):

radical: anion; electron affinity (eV)
N#Cc1csc(C[O])n1: N#Cc1csc(C[O-])n1; 3.016